# Conformers of C#CC(=O)CCC(=O)C(F)F (calculated, gas phase, atoms numbered as in the SMILES, hydrogens last, ±0.004 eV)

conformer: shape, relative energy (eV)
1: C2-C3-C5-C6 174°; C3-C5-C6-C7 -69°; C5-C6-C7-O8 -7°; C6-C7-C9-F10 65°, 0.000
2: C2-C3-C5-C6 176°; C3-C5-C6-C7 64°; C5-C6-C7-O8 39°; C6-C7-C9-F10 -163°, 0.017
3: C2-C3-C5-C6 -179°; C3-C5-C6-C7 -180°; C5-C6-C7-O8 0°; C6-C7-C9-F10 -59°, 0.033
4: C2-C3-C5-C6 29°; C3-C5-C6-C7 61°; C5-C6-C7-O8 0°; C6-C7-C9-F10 -55°, 0.081
5: C2-C3-C5-C6 -179°; C3-C5-C6-C7 -176°; C5-C6-C7-O8 76°; C6-C7-C9-F10 55°, 0.088